Geometry and vibrations of N#Cc1nnc(OC(=O)Nc2cccnc2)o1, C9H5N5O3 (computed, gas phase, Å, at the energy minimum)

22
N#Cc1nnc(OC(=O)Nc2cccnc2)o1 C9H5N5O3
N 3.8621 -3.8540 -3.7946
C 3.0992 -2.9912 -3.6912
C 2.1670 -1.9256 -3.5573
N 1.3052 -1.5198 -4.4292
N 0.6274 -0.4624 -3.8250
C 1.1545 -0.3453 -2.6583
O 0.8770 0.5738 -1.7351
C 0.1446 0.0851 -0.6413
O -0.1832 -1.0608 -0.5512
N -0.0735 1.1168 0.1931
C -0.7782 1.0697 1.4108
C -1.3113 -0.0911 1.9591
C -1.9770 0.0236 3.1724
C -2.0839 1.2645 3.7841
N -1.5723 2.3813 3.2588
C -0.9374 2.2736 2.0981
O 2.1437 -1.2235 -2.3985
H 0.2825 2.0100 -0.1022
H -1.2100 -1.0386 1.4570
H -2.4095 -0.8494 3.6382
H -2.5971 1.3738 4.7296
H -0.5299 3.1897 1.6827

Frequencies (harmonic, cm-1): 22, 26, 55, 64, 76, 136, 157, 191, 246, 256, 337, 350, 411, 426, 474, 510, 541, 559, 577, 609, 643, 671, 708, 719, 749, 776, 818, 820, 894, 921, 966, 975, 992, 1007, 1020, 1039, 1067, 1101, 1144, 1214, 1218, 1259, 1264, 1310, 1369, 1402, 1450, 1521, 1559, 1565, 1634, 1638, 1655, 1857, 2306, 3142, 3188, 3211, 3249, 3630
Zero-point energy: 3.948 eV
Entropy at 298.15 K (vibrations below 60 cm^-1 counted as 60): 498.5 J/(mol K)
Rotational constants (GHz): 1.717, 0.180, 0.171